## Reaction energies (computed, isolated molecules, 298.15 K, from a machine-learned potential, ±0.5 kcal/mol)

{"reaction": "CS[SiH2]OCCF + C (methane) -> CCF + CO[SiH2]SC", "delta_h_kcal_per_mol": 4.9}
{"reaction": "CS[SiH2]OCCF + ClCl (chlorine) -> FCCO[SiH2]SCCl + Cl (hydrogen chloride)", "delta_h_kcal_per_mol": -25.3}
{"reaction": "C[SiH2]OCC(C)=O + O (water) -> C[SiH2]OCC(C)(O)O", "delta_h_kcal_per_mol": -7.9}
{"reaction": "C[SiH2]OCC(C)=O + CN (methylamine) -> CN=C(C)CO[SiH2]C + O (water)", "delta_h_kcal_per_mol": -0.2}
{"reaction": "FCCO[SiH3] + ClCl (chlorine) -> FC(Cl)CO[SiH3] + Cl (hydrogen chloride)", "delta_h_kcal_per_mol": -30.7}
{"reaction": "FCCO[SiH3] + C (methane) -> CCF + CO[SiH3]", "delta_h_kcal_per_mol": 4.5}
{"reaction": "FCO[SiH3] + ClCl (chlorine) -> FC(Cl)O[SiH3] + Cl (hydrogen chloride)", "delta_h_kcal_per_mol": -31.8}
{"reaction": "N#CCO[SiH2]CF + C (methane) -> CC#N (acetonitrile) + CO[SiH2]CF", "delta_h_kcal_per_mol": -1.4}
{"reaction": "N#CCO[SiH2]CF + O (water) -> NC(=O)CO[SiH2]CF", "delta_h_kcal_per_mol": -23.0}
{"reaction": "N#C[SiH2]OCC=O + O (water) -> NC(=O)[SiH2]OCC=O", "delta_h_kcal_per_mol": -7.7}
{"reaction": "N#C[SiH2]OCC=O + O (water) -> N#C[SiH2]OCC(O)O", "delta_h_kcal_per_mol": -9.1}
{"reaction": "NCCO[SiH3] + ClCl (chlorine) -> NC(Cl)CO[SiH3] + Cl (hydrogen chloride)", "delta_h_kcal_per_mol": -35.2}
{"reaction": "NCCO[SiH3] + C (methane) -> CCN (ethylamine) + CO[SiH3]", "delta_h_kcal_per_mol": 6.7}
{"reaction": "NCO[SiH3] + ClCl (chlorine) -> NC(Cl)O[SiH3] + Cl (hydrogen chloride)", "delta_h_kcal_per_mol": -34.1}
{"reaction": "O=C(O)CCO[SiH3] + ClCl (chlorine) -> O=C(O)CC(Cl)O[SiH3] + Cl (hydrogen chloride)", "delta_h_kcal_per_mol": -32.5}
{"reaction": "O=C(O)CCO[SiH3] + C (methane) -> CC(=O)O (acetic acid) + CCO[SiH3]", "delta_h_kcal_per_mol": 1.9}
{"reaction": "O=C(O)CO[SiH3] + CN (methylamine) -> CNC(=O)CO[SiH3] + O (water)", "delta_h_kcal_per_mol": -10.2}
{"reaction": "O=C(O)CO[SiH3] + ClCl (chlorine) -> O=C(O)C(Cl)O[SiH3] + Cl (hydrogen chloride)", "delta_h_kcal_per_mol": -29.8}
{"reaction": "O=C(O)[SiH2]OCS + CO (methanol) -> COC(=O)[SiH2]OCS + O (water)", "delta_h_kcal_per_mol": -6.4}
{"reaction": "O=C(O)[SiH2]OCS + CN (methylamine) -> CNC(=O)[SiH2]OCS + O (water)", "delta_h_kcal_per_mol": -6.9}
{"reaction": "O=CCO[SiH2]CO + [H][H] (hydrogen) -> OCCO[SiH2]CO", "delta_h_kcal_per_mol": -19.4}
{"reaction": "O=CCO[SiH2]CO + CO (methanol) -> COC(O)CO[SiH2]CO", "delta_h_kcal_per_mol": -11.9}